Enthalpies of isomers (computed, isolated molecules, 298.15 K, ±0.9 kJ/mol)

C9H7FO2

isomer	relative enthalpy (kJ/mol)
O=C[C@H]1O[C@H]1c1ccc(F)cc1	5
O=C[C@H]1O[C@@H]1c1ccc(F)cc1	0

C5H8FNO2

isomer	relative enthalpy (kJ/mol)
NC(=O)[C@H]1C[C@H](F)CO1	1
NC(=O)[C@H]1C[C@@H](F)CO1	0

C4H8BrF2N

isomer	relative enthalpy (kJ/mol)
NCC[C@H](Br)C(F)F	29
N[C@H](Br)CCC(F)F	0